## Calculated vibrations of c1n[nH]c2c1C[C@H]1CCO[C@@H]1C2, C9H12N2O (isolated molecules, harmonic)

Vibrational wavenumbers, cm⁻¹: 66, 97, 155, 256, 273, 294, 328, 369, 397, 502, 529, 595, 662, 676, 685, 740, 747, 819, 858, 872, 939, 948, 962, 975, 1016, 1062, 1098, 1117, 1124, 1132, 1155, 1171, 1191, 1208, 1222, 1237, 1253, 1263, 1286, 1313, 1330, 1346, 1370, 1382, 1402, 1411, 1418, 1449, 1493, 1497, 1503, 1537, 1546, 1625, 2956, 3015, 3025, 3042, 3046, 3053, 3078, 3089, 3091, 3119, 3245, 3683
Zero-point energy: 129.1 kcal/mol
Entropy at 298.15 K (vibrations below 60 cm^-1 counted as 60): 398.0 J/(mol K)
Rotational constants (GHz): 2.570, 0.641, 0.528